# Conformers (computed, gas phase, atoms numbered as in the SMILES, hydrogens last, ±0.004 eV)

## CC(=O)Nc1nccc(/N=N/[C@H]2C[C@H](C(=O)O)CCS2)n1

conformer: shape | relative energy (eV)
- 1: C1-C2-N4-C5 0°; C2-N4-C5-N6 -178°; C8-C9-N10-N11 151°; N10-N11-C12-C13 125°; C13-C14-C15-O16 -13°; N11 on C12 axial; C15 on C14 equatorial | 0.000
- 2: C1-C2-N4-C5 0°; C2-N4-C5-N6 175°; C8-C9-N10-N11 -146°; N10-N11-C12-C13 121°; C13-C14-C15-O16 -10°; N11 on C12 axial; C15 on C14 equatorial | 0.000
- 3: C1-C2-N4-C5 -1°; C2-N4-C5-N6 176°; C8-C9-N10-N11 -147°; N10-N11-C12-C13 118°; C13-C14-C15-O16 -105°; N11 on C12 axial; C15 on C14 equatorial | 0.006
- 4: C1-C2-N4-C5 0°; C2-N4-C5-N6 -1°; C8-C9-N10-N11 -40°; N10-N11-C12-C13 119°; C13-C14-C15-O16 -118°; N11 on C12 axial; C15 on C14 equatorial | 0.020
- 5: C1-C2-N4-C5 -1°; C2-N4-C5-N6 -180°; C8-C9-N10-N11 -29°; N10-N11-C12-C13 -10°; C13-C14-C15-O16 -134°; N11 on C12 equatorial; C15 on C14 axial | 0.146

## C#CCOC(=O)NCCC

- 1: C2-C3-O4-C5 -180°; C3-O4-C5-O6 1°; O4-C5-N7-C8 -172°; C5-N7-C8-C9 80°; N7-C8-C9-C10 -179° | 0.000
- 2: C2-C3-O4-C5 85°; C3-O4-C5-O6 7°; O4-C5-N7-C8 175°; C5-N7-C8-C9 -77°; N7-C8-C9-C10 -62° | 0.002
- 3: C2-C3-O4-C5 180°; C3-O4-C5-O6 -1°; O4-C5-N7-C8 175°; C5-N7-C8-C9 -81°; N7-C8-C9-C10 -62° | 0.003
- 4: C2-C3-O4-C5 -85°; C3-O4-C5-O6 -7°; O4-C5-N7-C8 171°; C5-N7-C8-C9 -82°; N7-C8-C9-C10 179° | 0.005
- 5: C2-C3-O4-C5 84°; C3-O4-C5-O6 6°; O4-C5-N7-C8 -173°; C5-N7-C8-C9 82°; N7-C8-C9-C10 63° | 0.008

## C[C@]1(Br)[C@H](/C(=C\c2noc(O)n2)CN)CCC[C@H]1[Si](C)(C)CO

- 1: C2-C4-C5-C6 107°; C5-C6-C7-N8 174°; O9-C10-O11-H29 180°; C4-C5-C13-N14 -172°; C5-C13-N14-H32 -168°; C1 on C2 equatorial; Br3 on C2 axial; C5 on C4 axial; Si19 on C18 equatorial | 0.000
- 2: C2-C4-C5-C6 107°; C5-C6-C7-N8 -20°; O9-C10-O11-H29 180°; C4-C5-C13-N14 173°; C5-C13-N14-H32 -70°; C1 on C2 equatorial; Br3 on C2 axial; C5 on C4 axial; Si19 on C18 equatorial | 0.015
- 3: C2-C4-C5-C6 143°; C5-C6-C7-N8 26°; O9-C10-O11-H29 -180°; C4-C5-C13-N14 -67°; C5-C13-N14-H32 64°; C1 on C2 axial; Br3 on C2 equatorial; C5 on C4 equatorial; Si19 on C18 axial | 0.039
- 4: C2-C4-C5-C6 112°; C5-C6-C7-N8 -21°; O9-C10-O11-H29 180°; C4-C5-C13-N14 94°; C5-C13-N14-H32 64°; C1 on C2 equatorial; Br3 on C2 axial; C5 on C4 axial; Si19 on C18 equatorial | 0.051
- 5: C2-C4-C5-C6 136°; C5-C6-C7-N8 21°; O9-C10-O11-H29 0°; C4-C5-C13-N14 -176°; C5-C13-N14-H32 59°; C1 on C2 equatorial; Br3 on C2 axial; C5 on C4 axial; Si19 on C18 equatorial | 0.106

## C[C@]1(Br)[C@H](/C(=C\c2noc(O)n2)CN)CCC[C@@H]1[Si](C)(C)CO

- 1: C2-C4-C5-C6 140°; C5-C6-C7-N8 18°; O9-C10-O11-H29 -179°; C4-C5-C13-N14 -170°; C5-C13-N14-H32 -65°; C1 on C2 axial; Br3 on C2 equatorial; C5 on C4 equatorial; Si19 on C18 equatorial | 0.000
- 2: C2-C4-C5-C6 -72°; C5-C6-C7-N8 -43°; O9-C10-O11-H29 180°; C4-C5-C13-N14 68°; C5-C13-N14-H32 -66°; C1 on C2 axial; Br3 on C2 equatorial; C5 on C4 equatorial; Si19 on C18 equatorial | 0.015
- 3: C2-C4-C5-C6 -70°; C5-C6-C7-N8 -47°; O9-C10-O11-H29 0°; C4-C5-C13-N14 -180°; C5-C13-N14-H32 -58°; C1 on C2 axial; Br3 on C2 equatorial; C5 on C4 equatorial; Si19 on C18 equatorial | 0.026
- 4: C2-C4-C5-C6 99°; C5-C6-C7-N8 40°; O9-C10-O11-H29 -179°; C4-C5-C13-N14 164°; C5-C13-N14-H32 175°; C1 on C2 axial; Br3 on C2 equatorial; C5 on C4 equatorial; Si19 on C18 equatorial | 0.050
- 5: C2-C4-C5-C6 142°; C5-C6-C7-N8 -171°; O9-C10-O11-H29 1°; C4-C5-C13-N14 -65°; C5-C13-N14-H32 -56°; C1 on C2 axial; Br3 on C2 equatorial; C5 on C4 equatorial; Si19 on C18 equatorial | 0.084

## C=CC/C=C/C=C\C=C/CC

- 1: C1-C2-C3-C4 -116°; C2-C3-C4-C5 -117°; C4-C5-C6-C7 -180°; C6-C7-C8-C9 179°; C8-C9-C10-C11 111° | 0.000
- 2: C1-C2-C3-C4 10°; C2-C3-C4-C5 -117°; C4-C5-C6-C7 -180°; C6-C7-C8-C9 -178°; C8-C9-C10-C11 -111° | 0.007
- 3: C1-C2-C3-C4 -117°; C2-C3-C4-C5 -116°; C4-C5-C6-C7 177°; C6-C7-C8-C9 -53°; C8-C9-C10-C11 -128° | 0.091
- 4: C1-C2-C3-C4 12°; C2-C3-C4-C5 -109°; C4-C5-C6-C7 -170°; C6-C7-C8-C9 55°; C8-C9-C10-C11 -127° | 0.092
- 5: C1-C2-C3-C4 12°; C2-C3-C4-C5 -115°; C4-C5-C6-C7 177°; C6-C7-C8-C9 -53°; C8-C9-C10-C11 -128° | 0.099

## N#Cc1ccc(-c2cc(S)[nH]n2)cc1

- 1: C5-C6-C7-C8 11°; C8-C9-S10-H18 94° | 0.000
- 2: C5-C6-C7-C8 -11°; C8-C9-S10-H18 92° | 0.000